Calculated isomers (gas phase, 298.15 K):

C11H7N7 (±0.3 kcal/mol):

isomer,ΔH relative to the lowest isomer listed (kcal/mol)
C(=N/c1ccnnc1)/c1nncc2nccnc12,0.0
C(=N\c1ccnnc1)/c1nncc2nccnc12,0.1

C16H26N2O4S (±1 kcal/mol):

isomer,ΔH relative to the lowest isomer listed (kcal/mol)
COC(=O)[C@@]12C[C@]1(NC(=O)N1CCC[C@H]1CCO)CCCCS2,0.0
CO[C@@H](C[C@H]1CCCNC1)[C@@H](CS(C)(=O)=O)c1ccncc1O,18.5
O=C(O[C@@H]1COC[C@@H]2CSCCC[C@@H]21)N1CCC[C@@H]2OCN[C@@H]21,5.8
CO[C@@]1(C)C[C@@H]2C[C@@H](SC)[C@@](C)(C#N)C[C@]2(CO)[C@H]([N+](=O)[O-])C1,62.4
C#C[C@@H]1CC[C@@H](S(C)(=O)=O)[C@@H](NC(=O)[C@@H]2CCOCCCN2)C1,40.5

C15H27F2NO3Si (±0.3 kcal/mol):

isomer,ΔH relative to the lowest isomer listed (kcal/mol)
CCOC[Si@@](C)(CC)[C@@]1(/C=N/O)[C@@H](C(F)F)CC[C@H]2O[C@]21C,0.0
CCOC[Si@@](C)(CC)[C@@]1(/C=N\O)[C@@H](C(F)F)CC[C@H]2O[C@]21C,5.2

C7H12O3S (±0.5 kcal/mol):

isomer,ΔH relative to the lowest isomer listed (kcal/mol)
COCCC(=O)C(=O)CSC,17.7
CSCC(=O)C(=O)CCCO,8.0
CCC(=O)/C=C\CS(C)(=O)=O,12.3
CS/C(O)=C/C(=O)CCCO,0.0
CCCC(=O)C(=O)C[S@@](C)=O,18.2